Calculated positions (Å), displacements from the relaxed shape (Å), forces (kcal/mol/Å, ±0.2) and work on the way back, half of force times distance (kcal/mol), distorted molecules. Atoms in the order of the SMILES, hydrogens last

C=CO[C@@H](/C=C/C(=C)C)[Si](C)(C)C

Positions:
C1 2.871 1.794 -1.211
C2 2.666 0.400 -1.738
O3 1.832 -0.530 -1.208
C4 1.192 -0.252 -0.221
C5 -0.101 0.582 -0.439
C6 -0.370 1.541 0.506
C7 -1.451 2.521 0.258
C8 -2.058 3.494 1.403
C9 -2.521 2.416 -0.850
Si10 0.188 -2.004 0.525
C11 -0.591 -1.861 1.958
C12 -0.943 -2.486 -0.773
C13 1.589 -3.107 0.581
H14 3.582 2.191 -1.657
H15 2.366 1.944 -0.373
H16 3.222 0.079 -2.515
H17 1.714 -0.051 0.792
H18 -0.366 0.694 -1.330
H19 -0.110 1.766 1.443
H20 -2.987 4.039 1.001
H21 -1.531 3.256 2.230
H22 -1.746 2.646 -1.880
H23 -2.867 1.460 -1.175
H24 -3.212 3.048 -1.219
H25 -1.056 -2.740 2.308
H26 -1.332 -1.085 1.911
H27 0.241 -1.397 2.837
H28 -1.794 -1.723 -0.961
H29 -1.222 -3.552 -0.460
H30 -0.415 -2.573 -1.809
H31 2.116 -3.237 -0.426
H32 1.310 -4.343 0.870
H33 2.489 -2.909 1.168

Displacements:
C1 0.043 0.190 -0.049
C2 0.043 0.000 -0.039
O3 0.064 0.038 0.074
C4 0.199 0.041 -0.116
C5 -0.006 -0.110 -0.064
C6 0.182 -0.038 -0.013
C7 0.236 0.048 -0.046
C8 0.006 0.171 0.134
C9 -0.114 0.004 0.162
Si10 -0.096 -0.024 0.092
C11 -0.036 -0.117 -0.124
C12 -0.009 0.053 0.090
C13 -0.116 0.069 0.006
H14 0.015 -0.052 -0.037
H15 0.081 -0.032 -0.064
H16 0.056 0.014 0.057
H17 0.058 -0.130 0.105
H18 0.199 0.091 0.018
H19 -0.050 0.108 -0.042
H20 -0.087 0.044 -0.132
H21 0.010 -0.107 0.015
H22 -0.019 0.021 -0.043
H23 -0.044 0.042 0.007
H24 0.008 -0.086 -0.182
H25 -0.073 -0.056 -0.124
H26 0.028 -0.074 -0.106
H27 0.089 0.004 -0.003
H28 -0.003 0.144 -0.048
H29 0.085 -0.012 0.182
H30 0.049 -0.009 0.038
H31 -0.113 0.023 -0.049
H32 -0.049 -0.173 0.006
H33 0.065 -0.067 -0.157

Forces:
C1 -122.2 -257.9 -32.7
C2 -11.0 147.2 94.9
O3 145.1 -54.1 -202.9
C4 -208.7 6.3 253.1
C5 139.6 16.7 212.3
C6 -99.9 21.4 -109.7
C7 -131.3 67.6 85.9
C8 15.9 -80.2 -191.0
C9 162.9 -34.6 -84.8
Si10 104.2 44.9 -138.9
C11 0.9 77.3 178.5
C12 -23.8 -16.7 -66.5
C13 48.8 -125.0 -18.1
H14 141.7 101.1 -81.4
H15 -39.9 37.9 76.5
H16 33.4 -29.0 -57.4
H17 -5.3 12.7 -37.6
H18 -65.3 13.9 -169.3
H19 55.1 -7.8 79.6
H20 41.3 -17.4 38.3
H21 20.2 14.4 76.9
H22 -39.6 -19.5 47.1
H23 0.4 -27.3 13.2
H24 -58.0 70.6 14.0
H25 -7.7 -23.5 15.1
H26 -13.4 9.6 1.6
H27 -55.7 -37.0 -53.0
H28 23.4 -39.0 14.5
H29 -10.4 32.7 -17.6
H30 -17.3 1.0 41.8
H31 -26.1 5.4 19.1
H32 13.8 80.0 -16.1
H33 -11.1 8.1 14.4

Work:
C1 26.3
C2 2.1
O3 3.9
C4 35.3
C5 8.1
C6 8.8
C7 15.8
C8 19.6
C9 16.2
Si10 11.9
C11 15.6
C12 3.3
C13 7.2
H14 0.1
H15 4.7
H16 0.9
H17 3.0
H18 7.4
H19 3.5
H20 4.7
H21 0.1
H22 0.8
H23 0.5
H24 4.5
H25 0.0
H26 0.6
H27 2.5
H28 3.2
H29 2.2
H30 -0.4
H31 -1.1
H32 7.3
H33 1.8

Sum of the work: 220.6 kcal/mol. Energy above the relaxed shape: 236.0 kcal/mol

C=C(C)CNC(=O)CC(C)=O

Positions:
C1 -0.655 -1.094 -1.693
C2 -1.410 -1.624 -0.732
C3 -2.571 -2.537 -0.928
C4 -1.064 -1.431 0.792
N5 0.043 -0.538 1.038
C6 -0.138 0.794 1.298
O7 -1.260 1.292 1.486
C8 1.086 1.636 1.379
C9 2.092 1.480 0.252
C10 2.434 2.722 -0.514
O11 2.460 0.374 -0.068
H12 0.200 -0.442 -1.496
H13 -0.924 -1.267 -2.708
H14 -2.726 -2.692 -2.027
H15 -2.376 -3.529 -0.459
H16 -3.446 -2.069 -0.508
H17 -0.836 -2.430 1.198
H18 -1.938 -0.986 1.262
H19 0.996 -0.800 0.713
H20 1.628 1.315 2.306
H21 0.829 2.660 1.526
H22 2.868 3.460 0.205
H23 1.539 3.191 -0.912
H24 3.114 2.524 -1.306

Displacements:
C1 0.010 -0.005 0.001
C2 -0.043 0.016 -0.027
C3 -0.024 -0.005 0.017
C4 -0.018 -0.004 0.039
N5 -0.012 -0.004 0.023
C6 0.021 0.018 0.016
O7 -0.002 0.026 0.019
C8 -0.017 0.010 -0.017
C9 0.034 -0.002 0.024
C10 -0.005 -0.019 -0.019
O11 -0.026 -0.020 0.034
H12 0.014 0.007 0.007
H13 0.006 0.005 0.017
H14 -0.006 -0.012 -0.019
H15 0.020 -0.021 0.022
H16 0.002 0.034 -0.005
H17 -0.001 -0.033 -0.015
H18 -0.018 0.028 0.006
H19 0.011 -0.013 -0.004
H20 -0.016 0.003 0.013
H21 0.048 0.004 -0.001
H22 -0.013 0.012 -0.002
H23 0.001 -0.018 -0.018
H24 -0.021 0.005 -0.010

Forces:
C1 -0.5 6.6 10.2
C2 24.6 1.5 41.6
C3 11.2 -12.1 -30.8
C4 -1.7 1.3 -34.9
N5 30.0 7.0 -4.2
C6 -53.1 -13.1 -6.9
O7 30.9 -12.1 -3.2
C8 40.8 -7.0 25.8
C9 -28.3 -0.9 -8.2
C10 4.7 17.5 29.9
O11 14.2 -5.8 -4.5
H12 -8.0 -6.9 0.4
H13 -0.7 -1.9 -15.5
H14 -1.3 0.5 22.3
H15 -6.8 16.4 -4.8
H16 -10.7 -3.5 4.8
H17 -4.5 10.0 1.3
H18 -0.3 -4.8 5.5
H19 -26.6 6.4 9.1
H20 -7.6 5.1 -13.9
H21 -10.3 13.6 0.4
H22 -4.7 -10.3 -13.5
H23 -5.1 -2.3 1.2
H24 13.7 -4.8 -12.1

Work:
C1 0.0
C2 1.1
C3 0.4
C4 0.7
N5 0.2
C6 0.7
O7 0.2
C8 0.6
C9 0.6
C10 0.5
O11 0.2
H12 0.1
H13 0.1
H14 0.2
H15 0.3
H16 0.1
H17 0.2
H18 0.0
H19 0.2
H20 0.0
H21 0.2
H22 0.0
H23 0.0
H24 0.1

Sum of the work: 6.7 kcal/mol. Energy above the relaxed shape: 6.9 kcal/mol

C=CC(=O)CCC(=O)CO

Positions:
C1 -0.905 2.275 -2.537
C2 -1.197 2.153 -1.240
C3 -0.492 1.243 -0.311
O4 -0.855 1.160 0.848
C5 0.676 0.421 -0.815
C6 1.254 -0.427 0.301
C7 0.344 -1.412 0.845
O8 -0.499 -2.020 0.007
C9 0.268 -1.832 2.231
O10 -0.600 -2.895 2.496
H11 -0.114 1.703 -2.999
H12 -1.458 2.951 -3.171
H13 -1.997 2.723 -0.786
H14 1.429 1.089 -1.234
H15 0.324 -0.219 -1.626
H16 2.136 -0.965 -0.056
H17 1.563 0.189 1.145
H18 -0.020 -0.931 2.782
H19 1.289 -2.089 2.530
H20 -1.069 -3.057 1.666

Displacements:
C1 0.000 0.000 0.000
C2 0.000 0.000 0.000
C3 0.000 0.000 0.000
O4 0.000 0.000 0.000
C5 0.000 0.000 0.000
C6 0.000 0.000 0.000
C7 0.077 0.056 0.076
O8 0.000 0.000 0.000
C9 0.000 0.000 0.000
O10 0.000 0.000 0.000
H11 0.000 0.000 0.000
H12 0.000 0.000 0.000
H13 0.000 0.000 0.000
H14 0.000 0.000 0.000
H15 0.000 0.000 0.000
H16 0.000 0.000 0.000
H17 0.000 0.000 0.000
H18 0.000 0.000 0.000
H19 0.000 0.000 0.000
H20 0.000 0.000 0.000

Forces:
C1 0.1 0.1 0.0
C2 -0.4 0.0 0.7
C3 -0.3 -0.2 -0.3
O4 0.6 0.2 0.6
C5 -4.5 -2.5 -0.3
C6 25.8 22.3 7.0
C7 -124.2 -89.0 -118.7
O8 79.0 56.5 78.8
C9 10.1 0.5 29.0
O10 3.5 5.3 -4.9
H11 0.3 -0.2 -0.2
H12 -0.1 0.0 0.0
H13 0.2 -0.2 -0.2
H14 1.1 -0.5 1.4
H15 -0.2 -0.3 0.6
H16 0.4 0.9 0.4
H17 6.7 6.3 -2.6
H18 0.4 0.2 5.3
H19 0.6 -0.7 6.3
H20 0.7 1.3 -2.8

Work:
C1 0.0
C2 0.0
C3 0.0
O4 0.0
C5 0.0
C6 0.0
C7 11.8
O8 0.0
C9 0.0
O10 0.0
H11 0.0
H12 0.0
H13 0.0
H14 0.0
H15 0.0
H16 0.0
H17 0.0
H18 0.0
H19 0.0
H20 0.0

Sum of the work: 11.8 kcal/mol. Energy above the relaxed shape: 13.0 kcal/mol